## Tautomers, computed (gas phase, 298.15 K, machine-learned potential, ±0.02 eV)

tautomer A	tautomer B	ΔH (A to B) (eV)	ΔG (A to B) (eV)	B at equilibrium (%)
O=[N+]([O-])COC1=CC=CC(=S)C1	O=[N+]([O-])COc1cccc(S)c1	-0.965	-0.967	>99
[O-][N+](O)=COc1cccc(S)c1	O=[N+]([O-])COc1cccc(S)c1	-0.672	-0.640	>99
[O-][N+](O)=COC1=CC=CC(=S)C1	O=[N+]([O-])COc1cccc(S)c1	-1.621	-1.599	>99
O=[N+]([O-])c1cccc(OC=[N+]([O-])O)c1	O=[N+]([O-])COc1cccc([N+](=O)[O-])c1	-0.616	-0.597	>99
OCCOC1=CC=CC(=S)C1	OCCOc1cccc(S)c1	-0.918	-0.925	>99
O=C1C=CC=C(OCO)C1	OCOc1cccc(O)c1	-0.649	-0.624	>99
OCOC1=CC=CC(=S)C1	OCOc1cccc(S)c1	-0.943	-0.954	>99
O=C1C=CC=C(OCC(F)(F)F)C1	Oc1cccc(OCC(F)(F)F)c1	-0.656	-0.625	>99
O=C1C=CC=C(OCC2CC2)C1	Oc1cccc(OCC2CC2)c1	-0.612	-0.583	>99
O=C1C=CC=C(OCCl)C1	Oc1cccc(OCCl)c1	-0.666	-0.639	>99